Distorted molecules, calculated positions (Å) and forces (kcal/mol/Å, ±0.2). Atoms in the order of the SMILES, hydrogens last

# N#CC(=O)/C=C\[C@H](O)C(F)(F)F

Energy above the relaxed shape: 3.8 kcal/mol

atom,x (Å),y (Å),z (Å),Fx (kcal/mol/Å),Fy (kcal/mol/Å),Fz (kcal/mol/Å)
N1,4.211,1.761,-0.188,-3.1,-4.6,3.1
C2,3.232,1.188,0.048,14.1,17.0,-14.5
C3,1.942,0.552,0.269,12.8,-10.6,8.9
O4,1.665,0.282,1.414,-15.3,-3.6,18.0
C5,1.175,0.210,-0.906,-6.7,5.7,-30.1
C6,-0.130,-0.124,-0.882,2.7,-3.9,-28.1
C7,-0.943,-0.250,0.377,3.9,-17.5,0.9
O8,-0.598,-1.400,1.127,-49.1,-5.6,-31.8
C9,-2.398,-0.409,0.030,-2.2,12.6,-8.1
F10,-3.136,-0.405,1.124,-7.3,-4.4,1.6
F11,-2.641,-1.506,-0.677,-2.3,-2.8,2.9
F12,-2.781,0.643,-0.731,0.3,-4.5,3.8
H13,1.712,0.321,-1.865,-10.6,-4.0,14.0
H14,-0.621,-0.346,-1.870,11.2,5.6,28.7
H15,-0.887,0.652,0.973,4.2,6.5,4.0
H16,0.181,-1.210,1.582,47.4,14.1,26.8

# C[C@H](O)[C@@H](O)CS(C)(=O)=O

Energy above the relaxed shape: 33.9 kcal/mol

atom,x (Å),y (Å),z (Å),Fx (kcal/mol/Å),Fy (kcal/mol/Å),Fz (kcal/mol/Å)
C1,-0.142,2.347,2.033,90.7,56.6,94.3
C2,-0.246,0.966,1.690,-36.9,-92.9,13.5
O3,0.643,0.149,2.514,11.7,11.2,-25.2
C4,0.027,0.706,0.214,-45.8,-1.2,-10.5
O5,1.328,1.121,0.016,50.7,-24.6,-87.9
C6,-0.305,-0.748,-0.186,55.6,26.8,-18.9
S7,-0.198,-0.907,-1.989,-68.9,-5.2,48.5
C8,-0.220,-2.600,-2.177,100.1,-6.9,-92.5
O9,-1.444,-0.429,-2.503,-1.9,10.2,-8.8
O10,1.021,-0.400,-2.473,45.0,22.3,-11.0
H11,0.978,2.726,1.906,-53.5,-17.0,-3.8
H12,-0.789,2.985,1.550,-31.8,30.4,-29.7
H13,-0.279,2.510,3.175,-1.6,-10.5,-42.5
H14,-1.289,0.512,1.968,38.0,23.1,-14.9
H15,1.547,0.257,2.135,-22.6,0.7,8.8
H16,-0.672,1.294,-0.413,3.5,6.3,11.0
H17,1.623,0.879,-0.984,-25.4,17.6,78.3
H18,-1.217,-1.098,0.196,-34.1,-4.3,2.0
H19,0.462,-1.365,0.213,18.8,-16.7,8.3
H20,-0.252,-2.747,-3.345,3.9,2.1,52.4
H21,-0.997,-3.040,-1.757,-87.5,-37.1,41.2
H22,0.693,-3.055,-1.741,-8.1,8.9,-12.6